Computed bond lengths and angles (isolated molecules, atoms numbered as in the SMILES, hydrogens last)

NCC(=O)c1cn[nH]c1C(=O)c1nnsn1:

bond	length (Å)
N1-C2	1.444
C2-C3	1.520
C3=O4	1.215
C3-C5	1.474
C5:C6	1.411
C6:N7	1.331
N7:N8	1.335
N8:C9	1.347
C9-C10	1.473
C10=O11	1.212
C10-C12	1.493
C12:N13	1.367
N13:N14	1.294
N14:S15	1.655
S15:N16	1.611
C9:C5	1.393
N16:C12	1.316

angle	value (degrees)
N1-C2-C3	115.5
C2-C3-O4	121.6
C2-C3-C5	116.8
O4-C3-C5	121.6
C3-C5-C6	128.1
C3-C5-C9	127.7
C6-C5-C9	104.0
C5-C6-N7	111.8
C6-N7-N8	104.4
N7-N8-C9	113.7
N8-C9-C10	118.4
N8-C9-C5	106.0
C10-C9-C5	135.6
C9-C10-O11	120.7

NCC(=O)c1nnns1:

bond	length (Å)
N1-C2	1.442
C2-C3	1.515
C3=O4	1.210
C3-C5	1.493
C5:N6	1.310
N6:N7	1.354
N7:N8	1.283
N8:S9	1.671
S9:C5	1.695

angle	value (degrees)
N1-C2-C3	115.1
C2-C3-O4	123.9
C2-C3-C5	116.9
O4-C3-C5	119.3
C3-C5-N6	123.8
C3-C5-S9	124.2
N6-C5-S9	112.0
C5-N6-N7	111.1
N6-N7-N8	115.3
N7-N8-S9	111.7
N8-S9-C5	89.8

NCC(=O)n1nnc(C#C[C@H]2OCC[C@@H]3OCC[C@@H]3O2)n1:

bond	length (Å)
N1-C2	1.441
C2-C3	1.517
C3=O4	1.193
C3-N5	1.443
N5:N6	1.338
N6:N7	1.292
N7:C8	1.371
C8-C9	1.418
C9#C10	1.205
C10-C11	1.474
C11-O12	1.394
O12-C13	1.430
C13-C14	1.529
C14-C15	1.514
C15-O16	1.425
O16-C17	1.420
C17-C18	1.518
C18-C19	1.521
C19-O20	1.424
C8:N21	1.323
N21:N5	1.329
O20-C11	1.404
C19-C15	1.554

angle	value (degrees)
N1-C2-C3	113.8
C2-C3-O4	126.2
C2-C3-N5	114.2
O4-C3-N5	119.6
C3-N5-N6	122.2
C3-N5-N21	124.0
N6-N5-N21	113.8
N5-N6-N7	106.5
N6-N7-C8	106.0
N7-C8-C9	123.6
N7-C8-N21	112.5
C9-C8-N21	123.9
C8-C9-C10	179.2
C9-C10-C11	177.6

NC[C@H](C(=O)O)[C@H]1Cc2nsnc2[C@H]1N:

bond	length (Å)
N1-C2	1.472
C2-C3	1.531
C3-C4	1.534
C4=O5	1.206
C4-O6	1.329
C3-C7	1.532
C7-C8	1.559
C8-C9	1.495
C9:N10	1.315
N10:S11	1.643
S11:N12	1.644
N12:C13	1.313
C13-C14	1.497
C14-N15	1.453
C14-C7	1.568
C13:C9	1.411

angle	value (degrees)
N1-C2-C3	110.1
C2-C3-C4	114.0
C2-C3-C7	114.5
C4-C3-C7	109.9
C3-C4-O5	122.2
C3-C4-O6	116.4
O5-C4-O6	121.4
C3-C7-C8	111.7
C3-C7-C14	113.6
C8-C7-C14	105.9
C7-C8-C9	102.6
C8-C9-N10	134.6
C8-C9-C13	110.8
N10-C9-C13	114.5

NC[C@H](C(=O)O)[C@H]1Cc2nsnc2[C@@H]1N:

bond	length (Å)
N1-C2	1.468
C2-C3	1.531
C3-C4	1.525
C4=O5	1.203
C4-O6	1.336
C3-C7	1.534
C7-C8	1.557
C8-C9	1.494
C9:N10	1.317
N10:S11	1.640
S11:N12	1.641
N12:C13	1.316
C13-C14	1.501
C14-N15	1.462
C14-C7	1.557
C13:C9	1.410

angle	value (degrees)
N1-C2-C3	111.0
C2-C3-C4	112.3
C2-C3-C7	113.9
C4-C3-C7	108.2
C3-C4-O5	122.6
C3-C4-O6	115.4
O5-C4-O6	122.0
C3-C7-C8	112.4
C3-C7-C14	113.9
C8-C7-C14	108.0
C7-C8-C9	102.1
C8-C9-N10	134.2
C8-C9-C13	111.5
N10-C9-C13	114.3